**Tautomeric equilibria (computed, gas phase, 298.15 K, ±1.7 kJ/mol)**

| tautomer A | tautomer B | ΔH (A to B) (kJ/mol) | ΔG (A to B) (kJ/mol) | B at equilibrium (%) |
| --- | --- | --- | --- | --- |
| CSc1ccc(N=C(C)O)s1 | CSc1ccc(NC(C)=O)s1 | -41 | -43 | >99 |
| C=C(O)N=C1CC=C(SC)S1 | CSc1ccc(NC(C)=O)s1 | -130 | -133 | >99 |
| C=C(O)Nc1ccc(SC)s1 | CSc1ccc(NC(C)=O)s1 | -104 | -105 | >99 |
| CSC1=CCC(=NC(C)=O)S1 | CSc1ccc(NC(C)=O)s1 | -54 | -56 | >99 |
| CSC1=CCC(=S)S1 | CSc1ccc(S)s1 | -38 | -40 | >99 |
| C[Si](C)(C)C1=CCC(=N)S1 | C[Si](C)(C)c1ccc(N)s1 | -39 | -39 | >99 |
| C=C1C=CC(C(=N)O)S1 | Cc1ccc(C(N)=O)s1 | -124 | -127 | >99 |
| C=C1C=CC(C(N)=O)S1 | Cc1ccc(C(N)=O)s1 | -71 | -74 | >99 |
| Cc1ccc(C(=N)O)s1 | Cc1ccc(C(N)=O)s1 | -47 | -49 | >99 |
| C=c1ccc(=C(N)O)s1 | Cc1ccc(C(N)=O)s1 | -143 | -144 | >99 |
| CC1=CCC(=N)S1 | Cc1ccc(N)s1 | -27 | -27 | >99 |
| CC1=CCC(=O)S1 | Cc1ccc(O)s1 | 28 | 27 | <1 |
| N=C(O)c1ccc(CO)s1 | NC(=O)c1ccc(CO)s1 | -47 | -49 | >99 |